# Computed bonds broken and formed (gas phase, 298.15 K, bond dissociation enthalpies in kcal/mol, machine-learned potential, ±0.5 kcal/mol)

CCCC=CC(=O)COC + bromine (BrBr) → COCC(=O)C=CCCBr + bromomethane (CBr); broken C-C in CCCC=CC(=O)COC 90.0, Br-Br in bromine (BrBr) 46.0; formed C-Br in COCC(=O)C=CCCBr 71.3, C-Br in bromomethane (CBr) 70.2; ΔH 136.0 - 141.5 = -5.5 kcal/mol

CCN=CC[N+](=O)[O-] + hydrogen peroxide (OO) → O=[N+]([O-])CC=NO + ethanol (CCO); broken N-C in CCN=CC[N+](=O)[O-] 77.6, O-O in hydrogen peroxide (OO) 50.1; formed N-O in O=[N+]([O-])CC=NO 63.6, C-O in ethanol (CCO) 93.9; ΔH 127.7 - 157.5 = -29.8 kcal/mol

CC(C)(C)C1CCC2CCCCC21 + chloromethane (CCl) → methane (C) + CC(C)(C)C1CCC2CCCC(Cl)C21; broken H-C in CC(C)(C)C1CCC2CCCCC21 98.3, C-Cl in chloromethane (CCl) 83.6; formed H-C in methane (C) 104.7, C-Cl in CC(C)(C)C1CCC2CCCC(Cl)C21 84.9; ΔH 181.9 - 189.6 = -7.7 kcal/mol